# Proton affinities, calculated (gas phase, 298.15 K, from a machine-learned potential, ±2 kJ/mol)

## CSCS(=O)(=O)NCC(F)(F)F

ion formed: atom; proton affinity (kJ/mol)
- C[SH+]CS(=O)(=O)NCC(F)(F)F: S; 808
- CSCS(=O)(=[OH+])NCC(F)(F)F: O; 788

## NC(=O)c1ccccc1-c1ccccc1

- NC(=[OH+])c1ccccc1-c1ccccc1: O; 919

## CC(C)(C)C1CCCC(C(N)=O)O1

- CC(C)(C)C1CCCC(C(N)=[OH+])O1: O; 903
- CC(C)(C)C1CCCC(C(N)=O)[OH+]1: O; 868